Distorted molecules, computed positions (Å) and forces (eV/Å, ±0.009). Atoms in the order of the SMILES, hydrogens last

O=C(O)[C@@H](CBr)c1ccco1

Energy above the relaxed shape: 1.771 eV

O1: at (-1.659, 0.018, -1.944); force (-0.023, -0.027, 0.007)
C2: at (-0.476, 0.203, -1.841); force (0.033, 0.019, 0.024)
O3: at (0.413, -0.121, -2.792); force (-0.014, -0.004, 0.005)
C4: at (0.194, 0.786, -0.615); force (0.123, 0.081, -0.020)
C5: at (-0.633, 1.930, -0.050); force (-0.033, -0.005, -0.023)
Br6: at (-0.639, 3.443, -1.270); force (-0.005, -0.003, 0.006)
C7: at (0.334, -0.292, 0.411); force (0.345, 1.193, -0.759)
C8: at (-0.413, -1.374, 0.744); force (-1.498, 2.874, -3.997)
C9: at (0.294, -1.794, 1.766); force (-6.107, -13.040, 6.505)
C10: at (1.315, -1.201, 2.138); force (5.520, 4.367, 0.949)
O11: at (1.395, -0.168, 1.256); force (0.711, 1.834, -1.055)
H12: at (-0.092, -0.513, -3.517); force (0.003, -0.002, -0.013)
H13: at (1.188, 1.140, -0.886); force (-0.015, 0.008, -0.011)
H14: at (-1.668, 1.630, 0.078); force (0.016, 0.009, 0.003)
H15: at (-0.213, 2.287, 0.883); force (0.011, 0.002, 0.012)
H16: at (-1.310, -1.697, 0.245); force (0.092, -0.188, 0.253)
H17: at (-0.068, -2.852, 2.411); force (1.076, 3.112, -1.888)
H18: at (2.095, -1.248, 2.875); force (-0.235, -0.230, 0.002)

O=CN(CCC(=O)O)CC(=O)O

Energy above the relaxed shape: 1.556 eV

O1: at (0.739, -0.997, -2.872); force (-0.227, -1.352, 1.966)
C2: at (0.708, -1.501, -1.740); force (1.090, 4.412, -0.003)
N3: at (0.989, -0.657, -0.564); force (-0.545, -2.875, -4.583)
C4: at (1.181, 0.733, -0.803); force (-1.302, 0.422, 3.358)
C5: at (-0.124, 1.513, -0.834); force (-0.444, 1.130, -1.411)
C6: at (-0.843, 1.812, 0.452); force (5.830, -3.409, 3.802)
O7: at (-0.277, 1.479, 1.577); force (-2.709, 1.494, -3.860)
O8: at (-1.966, 2.397, 0.358); force (-1.007, 0.759, -2.488)
C9: at (0.790, -1.221, 0.685); force (1.848, -0.905, 1.491)
C10: at (-0.626, -1.368, 1.064); force (5.892, -1.692, 7.368)
O11: at (-1.521, -1.167, 0.432); force (-7.194, 1.543, -5.278)
O12: at (-0.729, -1.827, 2.413); force (0.732, 0.489, -1.749)
H13: at (0.533, -2.537, -1.530); force (-0.123, -0.662, 0.266)
H14: at (1.741, 0.869, -1.659); force (0.914, 0.310, -1.787)
H15: at (1.711, 1.093, 0.076); force (0.460, 0.179, -0.102)
H16: at (0.086, 2.530, -1.251); force (-0.241, -0.711, -0.063)
H17: at (-0.789, 0.980, -1.524); force (-0.152, 0.449, 0.082)
H18: at (-2.294, 2.407, 1.215); force (-1.345, 0.381, 2.752)
H19: at (1.414, -0.694, 1.413); force (-0.695, 0.175, 0.244)
H20: at (1.242, -2.223, 0.745); force (-0.258, -0.027, -0.256)
H21: at (-1.671, -1.852, 2.561); force (-0.524, -0.109, 0.252)